**Conformers, computed (gas phase, atoms numbered as in the SMILES, hydrogens last, from a machine-learned potential, ±0.4 kJ/mol)**

O=C(OCO)O[C@H]1C[C@H](Oc2ccccc2)O[C@@H](F)S1

conformer: shape | energy above the lowest (kJ/mol)
- 1: O1-C2-O3-C4 -1°; C2-O3-C4-O5 175°; O3-C4-O5-H23 69°; O1-C2-O6-C7 -7°; C2-O6-C7-C8 161°; O6 on C7 axial; O10 on C9 equatorial; F19 on C18 axial | 0.0
- 2: O1-C2-O3-C4 9°; C2-O3-C4-O5 82°; O3-C4-O5-H23 68°; O1-C2-O6-C7 1°; C2-O6-C7-C8 88°; O6 on C7 axial; O10 on C9 equatorial; F19 on C18 axial | 1.0
- 3: O1-C2-O3-C4 2°; C2-O3-C4-O5 -67°; O3-C4-O5-H23 75°; O1-C2-O6-C7 0°; C2-O6-C7-C8 85°; O6 on C7 equatorial; O10 on C9 axial; F19 on C18 equatorial; hydrogen bond O5-H···O1 2.23 Å | 3.7
- 4: O1-C2-O3-C4 0°; C2-O3-C4-O5 175°; O3-C4-O5-H23 69°; O1-C2-O6-C7 1°; C2-O6-C7-C8 86°; O6 on C7 axial; O10 on C9 equatorial; F19 on C18 axial | 5.4
- 5: O1-C2-O3-C4 -1°; C2-O3-C4-O5 -67°; O3-C4-O5-H23 74°; O1-C2-O6-C7 172°; C2-O6-C7-C8 165°; O6 on C7 axial; O10 on C9 equatorial; F19 on C18 axial; hydrogen bond O5-H···O1 2.23 Å | 10.9

O=C(OCO)O[C@H]1C[C@@H](Oc2ccccc2)O[C@@H](F)S1

- 1: O1-C2-O3-C4 -179°; C2-O3-C4-O5 -69°; O3-C4-O5-H23 81°; O1-C2-O6-C7 -7°; C2-O6-C7-C8 165°; O6 on C7 axial; O10 on C9 axial; F19 on C18 axial | 0.0
- 2: O1-C2-O3-C4 -2°; C2-O3-C4-O5 67°; O3-C4-O5-H23 -74°; O1-C2-O6-C7 -3°; C2-O6-C7-C8 86°; hydrogen bond O5-H···O1 2.22 Å | 4.8
- 3: O1-C2-O3-C4 2°; C2-O3-C4-O5 -67°; O3-C4-O5-H23 75°; O1-C2-O6-C7 1°; C2-O6-C7-C8 83°; hydrogen bond O5-H···O1 2.23 Å | 5.3
- 4: O1-C2-O3-C4 1°; C2-O3-C4-O5 -67°; O3-C4-O5-H23 75°; O1-C2-O6-C7 0°; C2-O6-C7-C8 85°; hydrogen bond O5-H···O1 2.23 Å | 10.5
- 5: O1-C2-O3-C4 2°; C2-O3-C4-O5 -67°; O3-C4-O5-H23 74°; O1-C2-O6-C7 -4°; C2-O6-C7-C8 158°; hydrogen bond O5-H···O1 2.22 Å | 11.8

CCC[C@H](C(=O)O)N(C)C

- 1: C1-C2-C3-C4 -180°; C2-C3-C4-C5 -79°; C3-C4-C5-O6 23°; C4-C5-O7-H19 8°; C3-C4-N8-C9 -76°; hydrogen bond O7-H···N8 1.93 Å | 0.0
- 2: C1-C2-C3-C4 173°; C2-C3-C4-C5 -170°; C3-C4-C5-O6 34°; C4-C5-O7-H19 4°; C3-C4-N8-C9 40°; hydrogen bond O7-H···N8 1.86 Å | 3.3
- 3: C1-C2-C3-C4 61°; C2-C3-C4-C5 -170°; C3-C4-C5-O6 35°; C4-C5-O7-H19 4°; C3-C4-N8-C9 40°; hydrogen bond O7-H···N8 1.86 Å | 4.8
- 4: C1-C2-C3-C4 -180°; C2-C3-C4-C5 -67°; C3-C4-C5-O6 -45°; C4-C5-O7-H19 177°; C3-C4-N8-C9 -169° | 4.8
- 5: C1-C2-C3-C4 177°; C2-C3-C4-C5 179°; C3-C4-C5-O6 -51°; C4-C5-O7-H19 178°; C3-C4-N8-C9 -173° | 5.6

O=C(/C=C\Br)OCc1ccc(Cl)cc1

- 1: O1-C2-C3-C4 -4°; O1-C2-O6-C7 3°; C2-O6-C7-C8 82°; O6-C7-C8-C9 79° | 0.0
- 2: O1-C2-C3-C4 -5°; O1-C2-O6-C7 -1°; C2-O6-C7-C8 -86°; O6-C7-C8-C9 -85° | 0.0
- 3: O1-C2-C3-C4 169°; O1-C2-O6-C7 -4°; C2-O6-C7-C8 -83°; O6-C7-C8-C9 -78° | 3.1
- 4: O1-C2-C3-C4 0°; O1-C2-O6-C7 0°; C2-O6-C7-C8 180°; O6-C7-C8-C9 -89° | 3.2
- 5: O1-C2-C3-C4 165°; O1-C2-O6-C7 -5°; C2-O6-C7-C8 -80°; O6-C7-C8-C9 -67° | 3.3

C#C[C@H]1C[C@H](CC)C(=O)O1

- 1: C4-C5-C6-C7 66° | 0.0
- 2: C4-C5-C6-C7 -57° | 1.8
- 3: C4-C5-C6-C7 169° | 2.4
- 4: C4-C5-C6-C7 179° | 5.7
- 5: C4-C5-C6-C7 -56° | 5.9

C#C[C@H]1C[C@@H](CC)C(=O)O1

- 1: C4-C5-C6-C7 -66° | 0.0
- 2: C4-C5-C6-C7 57° | 1.6
- 3: C4-C5-C6-C7 -71° | 3.1
- 4: C4-C5-C6-C7 -177° | 3.8
- 5: C4-C5-C6-C7 59° | 6.4